# Calculated proton affinities (gas phase, 298.15 K, machine-learned potential, ±0.5 kcal/mol)

## COCC=CCc1ccccc1

ion formed: atom | proton affinity (kcal/mol)
- C[OH+]CC=CCc1ccccc1: O | 206.8

## CC(=O)Oc1ccc(C(C)C)o1

- CC(=[OH+])Oc1ccc(C(C)C)o1: O | 198.7

## CN(C)C(=O)CC(F)F

- CN(C)C(=[OH+])CC(F)F: O | 214.5